## Bond strengths of CN(CB(O)OC(C)(C)C)c1nnn[nH]1 (computed, gas phase, 298.15 K, some bonds left out, from a machine-learned potential, ±3 kJ/mol)

| bond | radicals formed | bond dissociation enthalpy (kJ/mol) |
| --- | --- | --- |
| C-N | [CH3] + CC(C)(C)OB(O)C[N]c1nnn[nH]1 | 301.5 |
| C-B | [CH2]N(C)c1nnn[nH]1 + CC(C)(C)O[B]O | 409.4 |
| B-O | CN(C[B]OC(C)(C)C)c1nnn[nH]1 + [OH] | 619.8 |
| B-O | CN(C[B]O)c1nnn[nH]1 + CC(C)(C)[O] | 583.0 |
| C-O | CN(CB([O])O)c1nnn[nH]1 + C[C](C)C | 382.5 |
| C-C | C[C](C)OB(O)CN(C)c1nnn[nH]1 + [CH3] | 367.8 |
| C-N | C[N]CB(O)OC(C)(C)C + [c]1nnn[nH]1 | 450.1 |
| C-H | [CH2]N(CB(O)OC(C)(C)C)c1nnn[nH]1 + [H] | 381.9 |
| C-H | CN([CH]B(O)OC(C)(C)C)c1nnn[nH]1 + [H] | 348.5 |
| O-H | CN(CB([O])OC(C)(C)C)c1nnn[nH]1 + [H] | 444.1 |
| C-H | [CH2]C(C)(C)OB(O)CN(C)c1nnn[nH]1 + [H] | 430.2 |
| N-H | CN(CB(O)OC(C)(C)C)C1=NN=N[N]1 + [H] | 358.6 |